## Calculated enthalpies of isomers (gas phase, 298.15 K, machine-learned potential, ±2 kJ/mol)

### C9H18N2Si

isomer	relative enthalpy (kJ/mol)
Cc1cc[nH]c1NC[Si](C)(C)C	77.4
CC(C)c1nc([Si](C)(C)C)c[nH]1	0.0
C=C(C)C[C@](N)(C#N)[Si](C)(C)C	99.7
CN(/C=C/[Si](C)(C)C)CCC#N	126.5
C=CC[C@](N)(C#N)C[Si](C)(C)C	107.5

### C8H11NO2

isomer	relative enthalpy (kJ/mol)
C#C[C@]12C[C@H](OC)CO[C@H]1N2	305.2
COc1cccc(OCN)c1	25.0
C=C/C=C(\CC)C(=O)C(N)=O	0.0
C#C[C@H]1C[C@@H](NC(C)=O)CO1	120.1

### C13H21N3O2S

isomer	relative enthalpy (kJ/mol)
CN[C@]1(C(C)(C)C)CCC[C@H]1OC(=O)c1nncs1	5.8
CN[C@]1(C(C)(C)C)CCC[C@@H]1OC(=O)c1nncs1	0.0